**Bond strengths (computed, isolated molecules, 298.15 K, some bonds left out, machine-learned potential, ±0.5 kcal/mol)**

**CSc1cccc(NCF)c1**

| bond | radicals formed | bond dissociation enthalpy (kcal/mol) |
| --- | --- | --- |
| C-H | CSc1cc[c]c(NCF)c1 + hydrogen atom ([H]) | 113.3 |
| C-H | CSc1[c]ccc(NCF)c1 + hydrogen atom ([H]) | 112.4 |
| C-H | CSc1c[c]cc(NCF)c1 + hydrogen atom ([H]) | 111.7 |
| C-H | CSc1[c]c(NCF)ccc1 + hydrogen atom ([H]) | 111.3 |
| C-F | [CH2]Nc1cccc(SC)c1 + fluorine atom ([F]) | 108.3 |
| C-N | CSc1c[c]ccc1 + [NH]CF | 101.1 |
| C-H | CSc1cccc(N[CH]F)c1 + hydrogen atom ([H]) | 98.8 |
| C-H | [CH2]Sc1cccc(NCF)c1 + hydrogen atom ([H]) | 93.1 |
| N-H | CSc1cccc([N]CF)c1 + hydrogen atom ([H]) | 91.6 |
| C-S | C[S] + FCNc1c[c]ccc1 | 85.5 |
| C-N | CSc1cccc([NH])c1 + [CH2]F | 79.5 |
| C-S | methyl radical ([CH3]) + FCNc1cccc([S])c1 | 66.6 |

**C=C(C)N=CC=C[N+](=O)[O-]**

| bond | radicals formed | bond dissociation enthalpy (kcal/mol) |
| --- | --- | --- |
| C-H | C=C(C)N=CC=[C][N+](=O)[O-] + hydrogen atom ([H]) | 117.1 |
| C-H | [CH]=C(C)N=CC=C[N+](=O)[O-] + hydrogen atom ([H]) | 113.4 |
| C-C | [CH]=NC(=C)C + [CH]=C[N+](=O)[O-] | 107.4 |
| C-H | C=C(C)N=C[C]=C[N+](=O)[O-] + hydrogen atom ([H]) | 105.6 |
| C-N | C=[C]C + [N]=CC=C[N+](=O)[O-] | 90.5 |
| C-H | C=C(C)N=[C]C=C[N+](=O)[O-] + hydrogen atom ([H]) | 90.1 |
| C-H | [CH2]C(=C)N=CC=C[N+](=O)[O-] + hydrogen atom ([H]) | 89.8 |
| C-C | C=[C]N=CC=C[N+](=O)[O-] + methyl radical ([CH3]) | 82.2 |
| C-N | [CH]=CC=NC(=C)C + O=[N+][O-] | 70.5 |

**c1ccc(CN2CCCO2)cc1**

| bond | radicals formed | bond dissociation enthalpy (kcal/mol) |
| --- | --- | --- |
| C-H | [c]1ccc(CN2CCCO2)cc1 + hydrogen atom ([H]) | 112.8 |
| C-H | [c]1ccccc1CN1CCCO1 + hydrogen atom ([H]) | 112.8 |
| C-H | [c]1cccc(CN2CCCO2)c1 + hydrogen atom ([H]) | 112.6 |
| C-H | [CH]1CON(Cc2ccccc2)C1 + hydrogen atom ([H]) | 99.5 |
| C-C | phenyl radical ([c]1ccccc1) + [CH2]N1CCCO1 | 97.9 |
| C-H | [CH]1CCN(Cc2ccccc2)O1 + hydrogen atom ([H]) | 94.6 |
| C-H | [CH]1CCON1Cc1ccccc1 + hydrogen atom ([H]) | 94.2 |
| C-H | [CH](c1ccccc1)N1CCCO1 + hydrogen atom ([H]) | 85.4 |
| C-N | benzyl radical ([CH2]c1ccccc1) + C1C[N]OC1 | 54.0 |

**Fc1ncc(C(F)(F)F)cn1**

| bond | radicals formed | bond dissociation enthalpy (kcal/mol) |
| --- | --- | --- |
| C-F | fluorine atom ([F]) + FC(F)(F)c1cn[c]nc1 | 129.6 |
| C-F | F[C](F)c1cnc(F)nc1 + fluorine atom ([F]) | 119.9 |
| C-C | Fc1nc[c]cn1 + F[C](F)F | 110.6 |
| C-H | Fc1n[c]c(C(F)(F)F)cn1 + hydrogen atom ([H]) | 108.9 |

**C#CCNC(=O)NCC=C**

| bond | radicals formed | bond dissociation enthalpy (kcal/mol) |
| --- | --- | --- |
| C-H | [C]#CCNC(=O)NCC=C + hydrogen atom ([H]) | 133.3 |
| C-C | [C]#C + [CH2]NC(=O)NCC=C | 116.9 |
| C-H | [CH]=CCNC(=O)NCC#C + hydrogen atom ([H]) | 111.6 |
| C-H | C#CCNC(=O)NC[C]=C + hydrogen atom ([H]) | 109.2 |
| N-H | C#CCNC(=O)[N]CC=C + hydrogen atom ([H]) | 102.2 |
| N-H | C#CC[N]C(=O)NCC=C + hydrogen atom ([H]) | 102.1 |
| C-N | C#CCN[C]=O + C=CC[NH] | 94.4 |
| C-C | C#CCNC(=O)N[CH2] + vinyl radical ([CH]=C) | 93.9 |
| C-N | C#CC[NH] + C=CCN[C]=O | 93.7 |
| C-H | C#C[CH]NC(=O)NCC=C + hydrogen atom ([H]) | 82.3 |
| C-H | C#CCNC(=O)N[CH]C=C + hydrogen atom ([H]) | 79.2 |
| C-N | C#C[CH2] + C=CCNC([NH])=O | 77.1 |
| C-N | C#CCNC([NH])=O + allyl radical ([CH2]C=C) | 76.0 |

**C#CCCCC(Br)C(F)(F)F**

| bond | radicals formed | bond dissociation enthalpy (kcal/mol) |
| --- | --- | --- |
| C-H | [C]#CCCCC(Br)C(F)(F)F + hydrogen atom ([H]) | 133.4 |
| C-C | [C]#C + [CH2]CCC(Br)C(F)(F)F | 125.3 |
| C-F | C#CCCCC(Br)[C](F)F + fluorine atom ([F]) | 123.8 |
| C-H | C#CC[CH]CC(Br)C(F)(F)F + hydrogen atom ([H]) | 100.2 |
| C-H | C#CCCC[C](Br)C(F)(F)F + hydrogen atom ([H]) | 98.7 |
| C-H | C#CCC[CH]C(Br)C(F)(F)F + hydrogen atom ([H]) | 97.6 |
| C-C | C#CCCC[CH]Br + F[C](F)F | 95.3 |
| C-C | C#CCC[CH2] + FC(F)(F)[CH]Br | 91.6 |
| C-C | C#CC[CH2] + [CH2]C(Br)C(F)(F)F | 90.0 |
| C-H | C#C[CH]CCC(Br)C(F)(F)F + hydrogen atom ([H]) | 88.7 |
| C-C | C#C[CH2] + [CH2]CC(Br)C(F)(F)F | 79.5 |
| C-Br | C#CCCC[CH]C(F)(F)F + bromine atom ([Br]) | 68.9 |

**N#Cc1ccc2ccc(C(F)(F)F)nc2c1**

| bond | radicals formed | bond dissociation enthalpy (kcal/mol) |
| --- | --- | --- |
| C-C | [C]#N + FC(F)(F)c1ccc2cc[c]cc2n1 | 132.2 |
| C-H | N#Cc1[c]c2nc(C(F)(F)F)ccc2cc1 + hydrogen atom ([H]) | 117.2 |
| C-F | N#Cc1ccc2ccc([C](F)F)nc2c1 + fluorine atom ([F]) | 116.9 |
| C-H | N#Cc1[c]cc2ccc(C(F)(F)F)nc2c1 + hydrogen atom ([H]) | 115.0 |
| C-H | N#Cc1ccc2c[c]c(C(F)(F)F)nc2c1 + hydrogen atom ([H]) | 114.8 |
| C-H | N#Cc1c[c]c2ccc(C(F)(F)F)nc2c1 + hydrogen atom ([H]) | 113.8 |
| C-H | N#Cc1ccc2[c]cc(C(F)(F)F)nc2c1 + hydrogen atom ([H]) | 113.5 |
| C-C | N#Cc1ccc2cc[c]nc2c1 + F[C](F)F | 102.3 |

**COOC1CC(C(N)=O)CO1**

| bond | radicals formed | bond dissociation enthalpy (kcal/mol) |
| --- | --- | --- |
| N-H | COOC1CC(C([NH])=O)CO1 + hydrogen atom ([H]) | 112.0 |
| C-N | COOC1CC([C]=O)CO1 + amino radical ([NH2]) | 100.4 |
| C-H | COOC1[CH]C(C(N)=O)CO1 + hydrogen atom ([H]) | 99.3 |
| C-H | COOC1CC(C(N)=O)[CH]O1 + hydrogen atom ([H]) | 95.2 |
| C-H | COOC1C[C](C(N)=O)CO1 + hydrogen atom ([H]) | 92.9 |
| C-C | COOC1C[CH]CO1 + N[C]=O | 86.0 |
| C-O | CO[O] + NC(=O)C1C[CH]OC1 | 72.9 |
| C-O | methyl radical ([CH3]) + NC(=O)C1COC(O[O])C1 | 70.1 |
| O-O | methoxy radical (C[O]) + NC(=O)C1COC([O])C1 | 39.0 |